## Bond strengths (computed, isolated molecules, 298.15 K, machine-learned potential, ±3 kJ/mol)

### CCCC(=O)NCC(C)(C)C

bond	radicals formed	bond dissociation enthalpy (kJ/mol)
C-C	[CH3] + [CH2]CC(=O)NCC(C)(C)C	376
C-C	[CH2]C + [CH2]C(=O)NCC(C)(C)C	360
C-C	[CH2]CC + CC(C)(C)CN[C]=O	368
C-N	CCC[C]=O + CC(C)(C)C[NH]	405
C-N	CCCC([NH])=O + [CH2]C(C)(C)C	408
C-C	[CH2]NC(=O)CCC + C[C](C)C	342
C-C	CCCC(=O)NC[C](C)C + [CH3]	369
C-H	[CH2]CCC(=O)NCC(C)(C)C + [H]	426
C-H	C[CH]CC(=O)NCC(C)(C)C + [H]	417
C-H	CC[CH]C(=O)NCC(C)(C)C + [H]	396
N-H	CCCC(=O)[N]CC(C)(C)C + [H]	449
C-H	CCCC(=O)N[CH]C(C)(C)C + [H]	397
C-H	[CH2]C(C)(C)CNC(=O)CCC + [H]	429

### CN(C)C1(NC(=O)N(N)c2n[nH]nc2C#CF)CC1

bond	radicals formed	bond dissociation enthalpy (kJ/mol)
C-N	[CH3] + C[N]C1(NC(=O)N(N)c2n[nH]nc2C#CF)CC1	325
C-N	C[N]C + NN(C(=O)N[C]1CC1)c1n[nH]nc1C#CF	366
C-N	CN(C)[C]1CC1 + [NH]C(=O)N(N)c1n[nH]nc1C#CF	392
C-N	CN(C)C1([NH])CC1 + NN([C]=O)c1n[nH]nc1C#CF	399
C-N	CN(C)C1(N[C]=O)CC1 + N[N]c1n[nH]nc1C#CF	279
N-N	CN(C)C1(NC(=O)[N]c2n[nH]nc2C#CF)CC1 + [NH2]	255
C-N	CN(C)C1(NC(=O)[N]N)CC1 + FC#Cc1[c]n[nH]n1	365
C-C	CN(C)C1(NC(=O)N(N)c2[c]n[nH]n2)CC1 + [C]#CF	597
C-F	[C]#Cc1n[nH]nc1N(N)C(=O)NC1(N(C)C)CC1 + [F]	519
C-H	[CH2]N(C)C1(NC(=O)N(N)c2n[nH]nc2C#CF)CC1 + [H]	392
N-H	CN(C)C1([N]C(=O)N(N)c2n[nH]nc2C#CF)CC1 + [H]	421
N-H	CN(C)C1(NC(=O)N([NH])c2n[nH]nc2C#CF)CC1 + [H]	349
N-H	CN(C)C1(NC(=O)N(N)C2=N[N]N=C2C#CF)CC1 + [H]	386
C-H	CN(C)C1(NC(=O)N(N)c2n[nH]nc2C#CF)[CH]C1 + [H]	462